Computed conformers (isolated molecules, atoms numbered as in the SMILES, hydrogens last, ±0.004 eV):

O/N=C\[C@@H]1N[C@@H](CSc2cccnc2)CCCCS1

| conformer | shape | ΔE (eV) |
| --- | --- | --- |
| 1 | H20-O1-N2-C3 -178°; N2-C3-C4-N5 55°; N5-C6-C7-S8 -62°; C6-C7-S8-C9 -62°; C7-S8-C9-C10 93°; hydrogen bond N5-H···O1 2.11 Å | 0.000 |
| 2 | H20-O1-N2-C3 179°; N2-C3-C4-N5 -142°; N5-C6-C7-S8 -173°; C6-C7-S8-C9 61°; C7-S8-C9-C10 -123° | 0.096 |
| 3 | H20-O1-N2-C3 -168°; N2-C3-C4-N5 47°; N5-C6-C7-S8 -72°; C6-C7-S8-C9 78°; C7-S8-C9-C10 77° | 0.120 |
| 4 | H20-O1-N2-C3 179°; N2-C3-C4-N5 -145°; N5-C6-C7-S8 -50°; C6-C7-S8-C9 -165°; C7-S8-C9-C10 -94° | 0.128 |
| 5 | H20-O1-N2-C3 180°; N2-C3-C4-N5 -70°; N5-C6-C7-S8 -70°; C6-C7-S8-C9 -66°; C7-S8-C9-C10 -58° | 0.154 |

CC(C)(C)[C@@H]1C[C@@H](C=O)CCC1=O

| conformer | shape | ΔE (eV) |
| --- | --- | --- |
| 1 | C1-C2-C5-C6 -62°; C6-C7-C8-O9 131° | 0.000 |
| 2 | C1-C2-C5-C6 171°; C6-C7-C8-O9 0° | 0.120 |
| 3 | C1-C2-C5-C6 -57°; C6-C7-C8-O9 120° | 0.143 |
| 4 | C1-C2-C5-C6 62°; C6-C7-C8-O9 5° | 0.157 |
| 5 | C1-C2-C5-C6 -174°; C6-C7-C8-O9 -133° | 0.198 |

CC(C)(C)[C@@H]1C[C@H](C=O)CCC1=O

| conformer | shape | ΔE (eV) |
| --- | --- | --- |
| 1 | C1-C2-C5-C6 -60°; C6-C7-C8-O9 1° | 0.000 |
| 2 | C1-C2-C5-C6 -178°; C6-C7-C8-O9 120° | 0.018 |
| 3 | C1-C2-C5-C6 -166°; C6-C7-C8-O9 -120° | 0.086 |
| 4 | C1-C2-C5-C6 -166°; C6-C7-C8-O9 1° | 0.107 |
| 5 | C1-C2-C5-C6 -171°; C6-C7-C8-O9 107° | 0.188 |

CS(=O)(=O)CNC(=O)OCC=O

| conformer | shape | ΔE (eV) |
| --- | --- | --- |
| 1 | C1-S2-C5-N6 66°; S2-C5-N6-C7 -96°; C5-N6-C7-O8 -11°; N6-C7-O9-C10 -172°; C7-O9-C10-C11 72° | 0.000 |
| 2 | C1-S2-C5-N6 -67°; S2-C5-N6-C7 97°; C5-N6-C7-O8 4°; N6-C7-O9-C10 -171°; C7-O9-C10-C11 74° | 0.085 |
| 3 | C1-S2-C5-N6 68°; S2-C5-N6-C7 -97°; C5-N6-C7-O8 -6°; N6-C7-O9-C10 -180°; C7-O9-C10-C11 -70° | 0.099 |
| 4 | C1-S2-C5-N6 69°; S2-C5-N6-C7 -104°; C5-N6-C7-O8 171°; N6-C7-O9-C10 176°; C7-O9-C10-C11 -76° | 0.108 |
| 5 | C1-S2-C5-N6 -69°; S2-C5-N6-C7 96°; C5-N6-C7-O8 6°; N6-C7-O9-C10 -179°; C7-O9-C10-C11 175° | 0.166 |

CP(C)[C@@H](CC=O)CC(N)=O

| conformer | shape | ΔE (eV) |
| --- | --- | --- |
| 1 | C1-P2-C4-C5 172°; P2-C4-C5-C6 -170°; C4-C5-C6-O7 3°; P2-C4-C8-C9 100°; C4-C8-C9-N10 64°; hydrogen bond N10-H···O7 2.09 Å | 0.000 |
| 2 | C1-P2-C4-C5 70°; P2-C4-C5-C6 62°; C4-C5-C6-O7 87°; P2-C4-C8-C9 174°; C4-C8-C9-N10 105°; hydrogen bond N10-H···O7 2.15 Å | 0.019 |
| 3 | C1-P2-C4-C5 -174°; P2-C4-C5-C6 -161°; C4-C5-C6-O7 2°; P2-C4-C8-C9 96°; C4-C8-C9-N10 63°; hydrogen bond N10-H···O7 2.10 Å | 0.027 |
| 4 | C1-P2-C4-C5 -35°; P2-C4-C5-C6 -161°; C4-C5-C6-O7 6°; P2-C4-C8-C9 -63°; C4-C8-C9-N10 107° | 0.055 |
| 5 | C1-P2-C4-C5 60°; P2-C4-C5-C6 -152°; C4-C5-C6-O7 21°; P2-C4-C8-C9 -180°; C4-C8-C9-N10 -97° | 0.080 |

CC#CCC(=O)/N=C/c1ccc(C(F)(F)F)cc1

| conformer | shape | ΔE (eV) |
| --- | --- | --- |
| 1 | C3-C4-C5-O6 -128°; C4-C5-N7-C8 -126°; N7-C8-C9-C10 -180°; C11-C12-C13-F14 -17° | 0.000 |
| 2 | C3-C4-C5-O6 131°; C4-C5-N7-C8 130°; N7-C8-C9-C10 -178°; C11-C12-C13-F14 136° | 0.000 |
| 3 | C3-C4-C5-O6 -132°; C4-C5-N7-C8 -130°; N7-C8-C9-C10 -2°; C11-C12-C13-F14 -99° | 0.002 |
| 4 | C3-C4-C5-O6 138°; C4-C5-N7-C8 133°; N7-C8-C9-C10 3°; C11-C12-C13-F14 -134° | 0.006 |
| 5 | C3-C4-C5-O6 0°; C4-C5-N7-C8 -179°; N7-C8-C9-C10 0°; C11-C12-C13-F14 -31° | 0.051 |